Calculated forces (eV/Å, ±0.009) and positions (Å), a distorted molecule. Atoms in the order of the SMILES, hydrogens last

# FC(F)(F)CSCCc1ccccc1

Energy above the relaxed shape: 0.380 eV

F1: force (-0.357, 0.125, 0.211); at (3.278, 0.015, 1.548)
C2: force (0.730, -0.578, -0.354); at (2.688, -1.028, 0.957)
F3: force (-0.302, 0.266, -0.382); at (3.021, -0.960, -0.337)
F4: force (0.168, -0.294, 0.458); at (3.289, -2.128, 1.406)
C5: force (-0.477, 3.258, -0.174); at (1.208, -1.096, 1.196)
S6: force (-0.502, -0.953, -0.091); at (0.370, -2.427, 0.432)
C7: force (0.400, 0.860, -0.707); at (0.093, -1.850, -1.241)
C8: force (-0.535, 1.251, 2.326); at (-1.170, -1.055, -1.501)
C9: force (1.174, -1.915, -1.728); at (-1.230, 0.298, -0.721)
C10: force (-0.546, 1.219, 1.494); at (-0.423, 1.339, -1.180)
C11: force (0.414, -1.122, -1.171); at (-0.353, 2.534, -0.416)
C12: force (-0.373, -0.824, -0.481); at (-1.037, 2.640, 0.781)
C13: force (0.172, -0.286, 0.014); at (-1.835, 1.577, 1.201)
C14: force (-0.302, 1.629, 0.845); at (-1.907, 0.378, 0.465)
H15: force (0.714, -1.660, 0.502); at (0.765, -0.075, 0.864)
H16: force (-0.059, -0.246, -0.014); at (1.067, -1.122, 2.276)
H17: force (0.077, -0.786, -0.185); at (0.039, -2.722, -1.858)
H18: force (0.031, -0.066, 0.263); at (0.961, -1.297, -1.609)
H19: force (0.135, 0.065, -1.419); at (-1.307, -0.833, -2.522)
H20: force (-0.346, -0.212, 0.066); at (-2.015, -1.650, -1.185)
H21: force (0.072, -0.161, -0.385); at (0.164, 1.263, -2.072)
H22: force (-0.006, 0.291, 0.246); at (0.279, 3.311, -0.815)
H23: force (0.043, 0.699, 0.466); at (-0.980, 3.523, 1.360)
H24: force (-0.136, -0.142, 0.100); at (-2.368, 1.687, 2.131)
H25: force (-0.188, -0.420, 0.099); at (-2.517, -0.424, 0.820)

Bond to hydrogen, length, relaxed length, force on H away from its neighbour:
C5–H15 1.161 1.088 -1.875
C5–H16 1.089 1.089 0.000
C7–H17 1.070 1.089 0.744
C7–H18 1.093 1.088 -0.097
C8–H19 1.054 1.093 1.371
C8–H20 1.081 1.090 0.407
C10–H21 1.071 1.083 0.372
C11–H22 1.078 1.080 0.115
C12–H23 1.057 1.080 0.841
C13–H24 1.078 1.082 0.139
C14–H25 1.068 1.082 0.456